Computed conformers (gas phase, atoms numbered as in the SMILES, hydrogens last, ±0.1 kcal/mol):

**C=CC[C@H](CO)C(F)F**

conformer: shape | ΔE (kcal/mol)
1: C1-C2-C3-C4 -110°; C2-C3-C4-C5 -56°; C3-C4-C5-O6 -56°; C4-C5-O6-H18 -171°; C3-C4-C7-F8 -176° | 0.00
2: C1-C2-C3-C4 119°; C2-C3-C4-C5 -63°; C3-C4-C5-O6 77°; C4-C5-O6-H18 -66°; C3-C4-C7-F8 61° | 0.12
3: C1-C2-C3-C4 -113°; C2-C3-C4-C5 59°; C3-C4-C5-O6 157°; C4-C5-O6-H18 56°; C3-C4-C7-F8 -60° | 0.98
4: C1-C2-C3-C4 117°; C2-C3-C4-C5 -162°; C3-C4-C5-O6 178°; C4-C5-O6-H18 174°; C3-C4-C7-F8 57° | 1.01
5: C1-C2-C3-C4 -113°; C2-C3-C4-C5 57°; C3-C4-C5-O6 63°; C4-C5-O6-H18 -177°; C3-C4-C7-F8 73° | 1.47

**C=CC[C@H](CO)CBr**

1: C1-C2-C3-C4 121°; C2-C3-C4-C5 -66°; C3-C4-C5-O6 176°; C4-C5-O6-H17 175°; C3-C4-C7-Br8 61° | 0.00
2: C1-C2-C3-C4 122°; C2-C3-C4-C5 -51°; C3-C4-C5-O6 -55°; C4-C5-O6-H17 82°; C3-C4-C7-Br8 -168° | 0.01
3: C1-C2-C3-C4 -115°; C2-C3-C4-C5 -175°; C3-C4-C5-O6 176°; C4-C5-O6-H17 -73°; C3-C4-C7-Br8 60° | 0.07
4: C1-C2-C3-C4 -117°; C2-C3-C4-C5 66°; C3-C4-C5-O6 -74°; C4-C5-O6-H17 64°; C3-C4-C7-Br8 -59° | 0.25
5: C1-C2-C3-C4 119°; C2-C3-C4-C5 -62°; C3-C4-C5-O6 76°; C4-C5-O6-H17 -69°; C3-C4-C7-Br8 65° | 0.58

**C=CC[C@H](CO)CC(=O)OC**

1: C1-C2-C3-C4 10°; C2-C3-C4-C5 -164°; C3-C4-C5-O6 -172°; C4-C5-O6-H20 80°; C3-C4-C7-C8 72°; hydrogen bond O6-H···O9 2.09 Å | 0.00
2: C1-C2-C3-C4 -116°; C2-C3-C4-C5 -177°; C3-C4-C5-O6 177°; C4-C5-O6-H20 -63°; C3-C4-C7-C8 -80° | 0.16
3: C1-C2-C3-C4 -119°; C2-C3-C4-C5 -170°; C3-C4-C5-O6 -61°; C4-C5-O6-H20 -175°; C3-C4-C7-C8 -168° | 0.17
4: C1-C2-C3-C4 -116°; C2-C3-C4-C5 -176°; C3-C4-C5-O6 59°; C4-C5-O6-H20 65°; C3-C4-C7-C8 -80° | 0.83
5: C1-C2-C3-C4 -109°; C2-C3-C4-C5 68°; C3-C4-C5-O6 62°; C4-C5-O6-H20 71°; C3-C4-C7-C8 -163° | 1.12

**C=CC[C@H](CO)CP(C)C**

1: C1-C2-C3-C4 -115°; C2-C3-C4-C5 61°; C3-C4-C5-O6 157°; C4-C5-O6-H19 71°; C3-C4-C7-P8 -176° | 0.00
2: C1-C2-C3-C4 -128°; C2-C3-C4-C5 -169°; C3-C4-C5-O6 -51°; C4-C5-O6-H19 -67°; C3-C4-C7-P8 73° | 0.11
3: C1-C2-C3-C4 -121°; C2-C3-C4-C5 -171°; C3-C4-C5-O6 -177°; C4-C5-O6-H19 81°; C3-C4-C7-P8 86° | 0.48
4: C1-C2-C3-C4 -121°; C2-C3-C4-C5 54°; C3-C4-C5-O6 53°; C4-C5-O6-H19 -78°; C3-C4-C7-P8 -166° | 0.93
5: C1-C2-C3-C4 -110°; C2-C3-C4-C5 -60°; C3-C4-C5-O6 -60°; C4-C5-O6-H19 -178°; C3-C4-C7-P8 -71° | 1.20

**C=CC[C@H](CO)SC**

1: C1-C2-C3-C4 -132°; C2-C3-C4-C5 179°; C3-C4-C5-O6 176°; C4-C5-O6-H17 48°; C3-C4-S7-C8 52° | 0.00
2: C1-C2-C3-C4 116°; C2-C3-C4-C5 -178°; C3-C4-C5-O6 174°; C4-C5-O6-H17 53°; C3-C4-S7-C8 -103° | 0.60
3: C1-C2-C3-C4 -126°; C2-C3-C4-C5 -176°; C3-C4-C5-O6 -64°; C4-C5-O6-H17 -46°; C3-C4-S7-C8 -174° | 0.71
4: C1-C2-C3-C4 -111°; C2-C3-C4-C5 -66°; C3-C4-C5-O6 178°; C4-C5-O6-H17 44°; C3-C4-S7-C8 59° | 0.82
5: C1-C2-C3-C4 -10°; C2-C3-C4-C5 -74°; C3-C4-C5-O6 -64°; C4-C5-O6-H17 -48°; C3-C4-S7-C8 -169° | 1.29